Calculated isomers of C7H8N2O (isolated molecules, 298.15 K, ±0.8 kJ/mol):

{"isomer": "N#C[C@H]1CC[C@@H](C#N)OC1", "delta_h_relative_to_the_lowest_isomer_listed_kj_per_mol": 0.0}
{"isomer": "N#C[C@H]1CC[C@H](C#N)OC1", "delta_h_relative_to_the_lowest_isomer_listed_kj_per_mol": 3.8}